Bond strengths of Cc1cccc(C=CCCO)c1, computed (isolated molecules, 298.15 K, from a machine-learned potential, ±0.5 kcal/mol)

| bond | radicals formed | bond dissociation enthalpy (kcal/mol) |
| --- | --- | --- |
| C-C | methyl radical, [CH3] + OCCC=Cc1c[c]ccc1 | 103.2 |
| C-C | Cc1c[c]ccc1 + [CH]=CCCO | 116.7 |
| C-C | [CH]=Cc1cccc(C)c1 + [CH2]CO | 102.3 |
| C-C | [CH2]C=Cc1cccc(C)c1 + [CH2]O | 68.7 |
| C-O | [CH2]CC=Cc1cccc(C)c1 + hydroxyl radical, [OH] | 95.6 |
| C-H | [CH2]c1cccc(C=CCCO)c1 + hydrogen atom, [H] | 89.6 |
| C-H | Cc1[c]ccc(C=CCCO)c1 + hydrogen atom, [H] | 112.8 |
| C-H | Cc1c[c]cc(C=CCCO)c1 + hydrogen atom, [H] | 112.4 |
| C-H | Cc1cc[c]c(C=CCCO)c1 + hydrogen atom, [H] | 112.3 |
| C-H | Cc1cccc([C]=CCCO)c1 + hydrogen atom, [H] | 104.2 |
| C-H | Cc1cccc(C=[C]CCO)c1 + hydrogen atom, [H] | 108.0 |
| C-H | Cc1cccc(C=C[CH]CO)c1 + hydrogen atom, [H] | 81.8 |
| C-H | Cc1cccc(C=CC[CH]O)c1 + hydrogen atom, [H] | 94.9 |
| O-H | Cc1cccc(C=CCC[O])c1 + hydrogen atom, [H] | 106.1 |
| C-H | Cc1[c]c(C=CCCO)ccc1 + hydrogen atom, [H] | 111.9 |